# Electron affinities of radicals (computed, gas phase, 298.15 K, ±0.02 eV)

radical: anion | electron affinity (eV)
[NH]CC=CC(C=O)c1ccco1: [NH-]CC=CC(C=O)c1ccco1 | 1.140
CC(=O)N(C)CC[NH]: CC(=O)N(C)CC[NH-] | 1.191
[CH2]C(=O)N(C)CCN: [CH2-]C(=O)N(C)CCN | 1.776
[CH2]C(=O)NC(CO)CCCc1ccccc1: [CH2-]C(=O)NC(CO)CCCc1ccccc1 | 1.978
NCC=C[C](C=O)c1ccco1: NCC=C[C-](C=O)c1ccco1 | 2.088
NC(=O)N1CCOC(C[O])C1: NC(=O)N1CCOC(C[O-])C1 | 2.462
CC(=O)NC(C[O])CCCc1ccccc1: CC(=O)NC(C[O-])CCCc1ccccc1 | 2.618
[NH]C(=O)N1CCOC(CO)C1: [NH-]C(=O)N1CCOC(CO)C1 | 2.923
CC(=O)[N]C(CO)CCCc1ccccc1: CC(=O)[N-]C(CO)CCCc1ccccc1 | 3.149
[C]#CC(CBr)c1nnsn1: [C-]#CC(CBr)c1nnsn1 | 3.647